## Effects of one substituent (calculated, isolated molecules, 298.15 K, ±0.5 kcal/mol)

### Bond dissociation enthalpy

substituent: molecule, product, bond dissociation enthalpy (kcal/mol)
- vinyl: C=CCNC(=O)NCO, C=C[CH]NC(=O)NCO + [H], 79.6
- acetyl: CC(=O)CNC(=O)NCO, CC(=O)[CH]NC(=O)NCO + [H], 80.9
- carbamoyl: NC(=O)CNC(=O)NCO, NC(=O)[CH]NC(=O)NCO + [H], 84.7
- cyano: N#CCNC(=O)NCO, N#C[CH]NC(=O)NCO + [H], 85.0
- carboxy: O=C(O)CNC(=O)NCO, O=C(O)[CH]NC(=O)NCO + [H], 85.0
- aminomethyl: NCCNC(=O)NCO, NC[CH]NC(=O)NCO + [H], 92.9
- dimethylamino: CN(C)CNC(=O)NCO, CN(C)[CH]NC(=O)NCO + [H], 92.9
- mercapto: O=C(NCO)NCS, O=C(N[CH]S)NCO + [H], 93.0
- ethyl: CCCNC(=O)NCO, CC[CH]NC(=O)NCO + [H], 93.2
- acetamido: CC(=O)NCNC(=O)NCO, CC(=O)N[CH]NC(=O)NCO + [H], 93.6
- methylsulfonyl: CS(=O)(=O)CNC(=O)NCO, CS(=O)(=O)[CH]NC(=O)NCO + [H], 93.8
- H: CNC(=O)NCO, [CH2]NC(=O)NCO + [H], 94.0
- isopropyl: CC(C)CNC(=O)NCO, CC(C)[CH]NC(=O)NCO + [H], 94.4
- benzyl: O=C(NCO)NCCc1ccccc1, O=C(N[CH]Cc1ccccc1)NCO + [H], 94.4
- trifluoromethyl: O=C(NCO)NCC(F)(F)F, O=C(N[CH]C(F)(F)F)NCO + [H], 95.0
- hydroxy: O=C(NCO)NCO, O=C(N[CH]O)NCO + [H], 95.3
- tert-butyl: CC(C)(C)CNC(=O)NCO, CC(C)(C)[CH]NC(=O)NCO + [H], 95.3
- methoxy: COCNC(=O)NCO, CO[CH]NC(=O)NCO + [H], 95.9
- bromo: O=C(NCO)NCBr, O=C(N[CH]Br)NCO + [H], 96.9
- acetoxy: CC(=O)OCNC(=O)NCO, CC(=O)O[CH]NC(=O)NCO + [H], 98.9

- H: NC(=O)N1CCOCC1, NC(=O)N1C[CH]OCC1 + [H], 96.9
- tert-butyl: CC(C)(C)C1CN(C(N)=O)CCO1, CC(C)(C)C1CN(C(N)=O)C[CH]O1 + [H], 97.0
- carbamoyl: NC(=O)C1CN(C(N)=O)CCO1, NC(=O)C1CN(C(N)=O)C[CH]O1 + [H], 97.1
- dimethylamino: CN(C)C1CN(C(N)=O)CCO1, CN(C)C1CN(C(N)=O)C[CH]O1 + [H], 97.1
- amino: NC(=O)N1CCOC(N)C1, NC(=O)N1C[CH]OC(N)C1 + [H], 97.1
- ethyl: CCC1CN(C(N)=O)CCO1, CCC1CN(C(N)=O)C[CH]O1 + [H], 97.2
- phenyl: NC(=O)N1CCOC(c2ccccc2)C1, NC(=O)N1C[CH]OC(c2ccccc2)C1 + [H], 97.3
- vinyl: C=CC1CN(C(N)=O)CCO1, C=CC1CN(C(N)=O)C[CH]O1 + [H], 97.5
- methoxy: COC1CN(C(N)=O)CCO1, COC1CN(C(N)=O)C[CH]O1 + [H], 97.6
- hydroxymethyl: NC(=O)N1CCOC(CO)C1, NC(=O)N1C[CH]OC(CO)C1 + [H], 97.7
- methylthio: CSC1CN(C(N)=O)CCO1, CSC1CN(C(N)=O)C[CH]O1 + [H], 98.0
- acetamido: CC(=O)NC1CN(C(N)=O)CCO1, CC(=O)NC1CN(C(N)=O)C[CH]O1 + [H], 98.2
- formyl: NC(=O)N1CCOC(C=O)C1, NC(=O)N1C[CH]OC(C=O)C1 + [H], 98.3
- cyano: N#CC1CN(C(N)=O)CCO1, N#CC1CN(C(N)=O)C[CH]O1 + [H], 98.6
- acetoxy: CC(=O)OC1CN(C(N)=O)CCO1, CC(=O)OC1CN(C(N)=O)C[CH]O1 + [H], 98.9
- chloro: NC(=O)N1CCOC(Cl)C1, NC(=O)N1C[CH]OC(Cl)C1 + [H], 99.2
- bromo: NC(=O)N1CCOC(Br)C1, NC(=O)N1C[CH]OC(Br)C1 + [H], 99.2
- nitro: NC(=O)N1CCOC([N+](=O)[O-])C1, NC(=O)N1C[CH]OC([N+](=O)[O-])C1 + [H], 99.7
- carboxy: NC(=O)N1CCOC(C(=O)O)C1, NC(=O)N1C[CH]OC(C(=O)O)C1 + [H], 99.9
- methylsulfonyl: CS(=O)(=O)C1CN(C(N)=O)CCO1, CS(=O)(=O)C1CN(C(N)=O)C[CH]O1 + [H], 100.1

### Proton affinity

substituent: molecule, product, proton affinity (kcal/mol)
- methylsulfonyl: COC(=O)c1nccc(S(C)(=O)=O)n1, COC(=O)c1nc(S(C)(=O)=O)cc[nH+]1, 211.1
- carboxy: COC(=O)c1nccc(C(=O)O)n1, COC(=O)c1nc(C(=O)O)cc[nH+]1, 211.3
- difluoromethyl: COC(=O)c1nccc(C(F)F)n1, COC(=O)c1nc(C(F)F)cc[nH+]1, 213.4
- formyl: COC(=O)c1nccc(C=O)n1, COC(=O)c1nc(C=O)cc[nH+]1, 213.4
- fluoro: COC(=O)c1nccc(F)n1, COC(=O)c1nc(F)cc[nH+]1, 214.3
- cyanomethyl: COC(=O)c1nccc(CC#N)n1, COC(=O)c1nc(CC#N)cc[nH+]1, 215.0
- methoxycarbonyl: COC(=O)c1ccnc(C(=O)OC)n1, COC(=O)c1cc[nH+]c(C(=O)OC)n1, 217.5
- H: COC(=O)c1ncccn1, COC(=O)c1nccc[nH+]1, 218.3
- mercapto: COC(=O)c1nccc(S)n1, COC(=O)c1nc(S)cc[nH+]1, 222.2
- acetoxy: COC(=O)c1nccc(OC(C)=O)n1, COC(=O)c1nc(OC(C)=O)cc[nH+]1, 222.5
- allyl: C=CCc1ccnc(C(=O)OC)n1, C=CCc1cc[nH+]c(C(=O)OC)n1, 223.3
- isopropyl: COC(=O)c1nccc(C(C)C)n1, COC(=O)c1nc(C(C)C)cc[nH+]1, 224.2
- propynyl: CC#Cc1ccnc(C(=O)OC)n1, CC#Cc1cc[nH+]c(C(=O)OC)n1, 224.5
- 4-chlorophenyl: COC(=O)c1nccc(-c2ccc(Cl)cc2)n1, COC(=O)c1nc(-c2ccc(Cl)cc2)cc[nH+]1, 225.0
- cyclopropyl: COC(=O)c1nccc(C2CC2)n1, COC(=O)c1nc(C2CC2)cc[nH+]1, 226.5
- amino: COC(=O)c1nccc(N)n1, COC(=O)c1nc(N)cc[nH+]1, 231.6